## Bond dissociation enthalpy by substituent, computed (isolated molecules, 298.15 K, ±3 kJ/mol)

substituent: molecule, product, bond dissociation enthalpy (kJ/mol)
chloro: COC(=O)CNC(=O)c1cccc(Cl)c1, COC(=O)C[N]C(=O)c1cccc(Cl)c1 + [H], 454
trifluoromethyl: COC(=O)CNC(=O)c1cccc(C(F)(F)F)c1, COC(=O)C[N]C(=O)c1cccc(C(F)(F)F)c1 + [H], 454
ethynyl: C#Cc1cccc(C(=O)NCC(=O)OC)c1, C#Cc1cccc(C(=O)[N]CC(=O)OC)c1 + [H], 455
dimethylamino: COC(=O)CNC(=O)c1cccc(N(C)C)c1, COC(=O)C[N]C(=O)c1cccc(N(C)C)c1 + [H], 455
cyclopropyl: COC(=O)CNC(=O)c1cccc(C2CC2)c1, COC(=O)C[N]C(=O)c1cccc(C2CC2)c1 + [H], 455
H: COC(=O)CNC(=O)c1ccccc1, COC(=O)C[N]C(=O)c1ccccc1 + [H], 455
methyl: COC(=O)CNC(=O)c1cccc(C)c1, COC(=O)C[N]C(=O)c1cccc(C)c1 + [H], 455
methoxy: COC(=O)CNC(=O)c1cccc(OC)c1, COC(=O)C[N]C(=O)c1cccc(OC)c1 + [H], 456
bromo: COC(=O)CNC(=O)c1cccc(Br)c1, COC(=O)C[N]C(=O)c1cccc(Br)c1 + [H], 456
formyl: COC(=O)CNC(=O)c1cccc(C=O)c1, COC(=O)C[N]C(=O)c1cccc(C=O)c1 + [H], 456
fluoro: COC(=O)CNC(=O)c1cccc(F)c1, COC(=O)C[N]C(=O)c1cccc(F)c1 + [H], 456
carbamoyl: COC(=O)CNC(=O)c1cccc(C(N)=O)c1, COC(=O)C[N]C(=O)c1cccc(C(N)=O)c1 + [H], 456
cyano: COC(=O)CNC(=O)c1cccc(C#N)c1, COC(=O)C[N]C(=O)c1cccc(C#N)c1 + [H], 456
acetamido: COC(=O)CNC(=O)c1cccc(NC(C)=O)c1, COC(=O)C[N]C(=O)c1cccc(NC(C)=O)c1 + [H], 456
hydroxy: COC(=O)CNC(=O)c1cccc(O)c1, COC(=O)C[N]C(=O)c1cccc(O)c1 + [H], 456
amino: COC(=O)CNC(=O)c1cccc(N)c1, COC(=O)C[N]C(=O)c1cccc(N)c1 + [H], 456
aminomethyl: COC(=O)CNC(=O)c1cccc(CN)c1, COC(=O)C[N]C(=O)c1cccc(CN)c1 + [H], 457
nitro: COC(=O)CNC(=O)c1cccc([N+](=O)[O-])c1, COC(=O)C[N]C(=O)c1cccc([N+](=O)[O-])c1 + [H], 457
tert-butyl: COC(=O)CNC(=O)c1cccc(C(C)(C)C)c1, COC(=O)C[N]C(=O)c1cccc(C(C)(C)C)c1 + [H], 461
hydroxymethyl: COC(=O)CNC(=O)c1cccc(CO)c1, COC(=O)C[N]C(=O)c1cccc(CO)c1 + [H], 462

H: C1=CC(c2ccncc2)C1, [CH]1C=CC1c1ccncc1 + [H], 380
cyclopropyl: C1=C(C2CC2)CC1c1ccncc1, [CH]1C(C2CC2)=CC1c1ccncc1 + [H], 384
2-oxopropyl: CC(=O)CC1=CC(c2ccncc2)C1, CC(=O)CC1=CC(c2ccncc2)[CH]1 + [H], 384
benzyl: C1=C(Cc2ccccc2)CC1c1ccncc1, [CH]1C(Cc2ccccc2)=CC1c1ccncc1 + [H], 385
2-furyl: C1=C(c2ccco2)CC1c1ccncc1, [CH]1C(c2ccco2)=CC1c1ccncc1 + [H], 388
methylthio: CSC1=CC(c2ccncc2)C1, CSC1=CC(c2ccncc2)[CH]1 + [H], 388
cyano: N#CC1=CC(c2ccncc2)C1, N#CC1=CC(c2ccncc2)[CH]1 + [H], 389

methoxymethyl: COCCC(=O)OC(C)CS(C)(=O)=O, [CH2]C(CS(C)(=O)=O)OC(=O)CCOC + [H], 432
H: CC(=O)OC(C)CS(C)(=O)=O, [CH2]C(CS(C)(=O)=O)OC(C)=O + [H], 432
cyclobutyl: CC(CS(C)(=O)=O)OC(=O)CC1CCC1, [CH2]C(CS(C)(=O)=O)OC(=O)CC1CCC1 + [H], 433
trimethylsilyl: CC(CS(C)(=O)=O)OC(=O)C[Si](C)(C)C, [CH2]C(CS(C)(=O)=O)OC(=O)C[Si](C)(C)C + [H], 433
aminomethyl: CC(CS(C)(=O)=O)OC(=O)CCN, [CH2]C(CS(C)(=O)=O)OC(=O)CCN + [H], 433
ethyl: CCCC(=O)OC(C)CS(C)(=O)=O, [CH2]C(CS(C)(=O)=O)OC(=O)CCC + [H], 434
4-fluorophenyl: CC(CS(C)(=O)=O)OC(=O)Cc1ccc(F)cc1, [CH2]C(CS(C)(=O)=O)OC(=O)Cc1ccc(F)cc1 + [H], 434
propargyl: C#CCCC(=O)OC(C)CS(C)(=O)=O, C#CCCC(=O)OC([CH2])CS(C)(=O)=O + [H], 434